Tautomers, computed (gas phase, 298.15 K, from a machine-learned potential, ±1.4 kJ/mol)

{"tautomer_a": "C=CNC(C)=O", "tautomer_b": "CC=NC(C)=O", "delta_h_a_to_b_kj_per_mol": 19, "delta_g_a_to_b_kj_per_mol": 18}
{"tautomer_a": "C=CNC(C)=O", "tautomer_b": "C=C(O)N=CC", "delta_h_a_to_b_kj_per_mol": 83, "delta_g_a_to_b_kj_per_mol": 86}
{"tautomer_a": "C=CNC(C)=O", "tautomer_b": "C=CN=C(C)O", "delta_h_a_to_b_kj_per_mol": 51, "delta_g_a_to_b_kj_per_mol": 52}
{"tautomer_a": "CC(=O)OCC(S)Br", "tautomer_b": "C=C(O)OCC(S)Br", "delta_h_a_to_b_kj_per_mol": 112, "delta_g_a_to_b_kj_per_mol": 115}
{"tautomer_a": "NNc1ncns1", "tautomer_b": "NN=c1[nH]cns1", "delta_h_a_to_b_kj_per_mol": 30, "delta_g_a_to_b_kj_per_mol": 26}
{"tautomer_a": "NNc1ncns1", "tautomer_b": "NN=c1nc[nH]s1", "delta_h_a_to_b_kj_per_mol": 60, "delta_g_a_to_b_kj_per_mol": 56}
{"tautomer_a": "CCOC(=O)CC(=O)O", "tautomer_b": "CCOC(=O)C=C(O)O", "delta_h_a_to_b_kj_per_mol": 32, "delta_g_a_to_b_kj_per_mol": 34}
{"tautomer_a": "CCOC(=O)CC(=O)O", "tautomer_b": "CCOC(O)=CC(=O)O", "delta_h_a_to_b_kj_per_mol": 34, "delta_g_a_to_b_kj_per_mol": 37}